Geometry and vibrations, computed (isolated molecules, Å, at the energy minimum):

CC(=O)NCC(C)(C)c1cnccc1[Si](C)(C)C, C14H24N2OSi:

42
C14H24N2OSi
H -2.16 3.02 1.03
C 0.45 -0.22 1.03
C -1.74 2.20 0.43
H 3.04 1.65 -3.04
H 1.00 -3.16 -0.57
C 1.15 -2.33 0.10
H -2.58 1.59 0.10
H -1.94 -2.64 -2.24
C 1.29 0.84 -2.15
H -1.80 1.80 3.59
C -1.35 0.92 3.14
H -3.14 -1.18 -0.70
Si -0.49 1.37 1.54
C -0.99 -1.36 -0.81
C 0.21 -1.30 0.14
H -2.32 -0.45 0.68
C 2.64 0.67 -2.79
C -1.04 -2.65 -1.62
H -2.43 -2.20 0.56
H -2.15 0.18 2.98
C -2.30 -1.28 -0.02
H -0.19 -2.77 -2.29
H -1.26 2.64 -0.44
H 0.29 3.64 2.00
N 0.36 -0.10 -2.48
H 1.87 0.43 2.53
N 2.26 -2.42 0.85
H -1.05 0.76 -1.30
C -0.91 -0.18 -1.80
C 1.61 -0.34 1.81
H 1.45 2.78 1.00
H 1.40 2.50 2.75
C 0.80 2.69 1.86
H -1.09 -3.53 -0.98
O 1.06 1.75 -1.37
H 0.65 -0.84 -3.09
C 2.47 -1.42 1.70
H 3.30 0.20 -2.07
H 2.61 0.05 -3.69
H 3.36 -1.49 2.31
H -0.65 0.49 3.86
H -1.71 -0.29 -2.54

Harmonic vibrations (cm^-1): 34, 44, 63, 78, 82, 82, 110, 130, 137, 158, 161, 179, 202, 214, 224, 241, 256, 262, 270, 272, 301, 309, 344, 352, 367, 381, 426, 460, 471, 483, 516, 550, 602, 613, 636, 654, 685, 691, 699, 706, 757, 765, 788, 794, 845, 852, 863, 872, 875, 906, 940, 951, 956, 990, 995, 1017, 1052, 1059, 1076, 1098, 1126, 1160, 1180, 1210, 1225, 1248, 1261, 1281, 1286, 1287, 1295, 1328, 1338, 1381, 1402, 1406, 1424, 1439, 1459, 1463, 1466, 1474, 1475, 1477, 1484, 1490, 1496, 1498, 1500, 1512, 1514, 1527, 1560, 1564, 1622, 1737, 3024, 3027, 3031, 3031, 3034, 3044, 3052, 3102, 3103, 3106, 3107, 3110, 3111, 3116, 3128, 3130, 3142, 3159, 3161, 3166, 3194, 3204, 3205, 3654
Zero-point energy: 942.9 kJ/mol
Entropy at 298.15 K (vibrations below 60 cm^-1 counted as 60): 625.2 J/(mol K)
Rotational constants (GHz): 0.437, 0.350, 0.336

O=C(CCO)c1ccc(Cl)cc1, C9H9ClO2:

21
C9H9ClO2
H 1.50 0.26 -1.66
C 0.58 0.82 0.18
H -1.65 -2.03 3.07
O 1.23 3.53 -0.90
C -1.82 -2.61 1.01
H -0.25 -0.03 2.55
O 0.92 1.54 1.10
C -0.26 -0.38 0.44
C -1.49 -2.33 -0.30
H 1.07 3.42 0.04
H 0.09 1.29 -1.83
C 1.89 2.35 -1.32
H -1.84 -2.97 -1.09
Cl -2.79 -3.99 1.37
H 2.19 2.52 -2.35
C 0.99 1.13 -1.24
C -1.38 -1.79 2.06
C -0.71 -1.21 -0.58
H -0.45 -1.00 -1.61
H 2.79 2.18 -0.72
C -0.61 -0.68 1.76

Harmonic vibrations (cm^-1): 38, 56, 96, 119, 173, 245, 264, 266, 330, 405, 414, 461, 486, 526, 538, 581, 637, 701, 728, 777, 835, 853, 900, 951, 976, 1000, 1014, 1035, 1068, 1105, 1120, 1124, 1194, 1204, 1234, 1278, 1315, 1328, 1395, 1403, 1431, 1433, 1450, 1511, 1528, 1616, 1640, 1729, 3033, 3035, 3082, 3109, 3202, 3205, 3218, 3219, 3806
Zero-point energy: 427.2 kJ/mol
Entropy at 298.15 K (vibrations below 60 cm^-1 counted as 60): 439.0 J/(mol K)
Rotational constants (GHz): 3.105, 0.313, 0.290

CCCC(=O)CP(C)C, C7H15OP:

24
C7H15OP
H 1.69 1.44 -0.07
P 0.68 0.06 1.63
H 1.50 0.61 3.84
H 0.22 -1.55 -3.48
H -1.31 1.29 2.39
H 1.20 0.42 -2.49
H 2.57 1.25 2.59
C 0.57 -0.21 -1.86
C 0.65 1.29 0.23
H -1.09 -0.41 -3.19
C 1.53 1.11 2.87
H -1.73 -0.15 1.45
C -0.36 -1.06 -2.70
O -1.32 1.02 -1.05
H 1.25 -0.83 -1.27
H 1.05 2.09 2.97
H -0.39 -2.79 -1.39
H -1.76 -2.71 -2.49
H -1.18 -0.33 3.12
H 0.22 2.23 0.56
H -1.69 -1.64 -1.09
C -1.05 0.24 2.20
C -0.15 0.73 -0.91
C -1.09 -2.11 -1.87

Harmonic vibrations (cm^-1): 30, 35, 75, 122, 143, 181, 194, 204, 221, 258, 276, 290, 345, 434, 519, 608, 678, 710, 731, 749, 811, 829, 853, 877, 902, 929, 945, 969, 1056, 1068, 1097, 1138, 1188, 1222, 1257, 1305, 1319, 1335, 1378, 1405, 1417, 1452, 1458, 1464, 1468, 1476, 1479, 1490, 1506, 1515, 1759, 3019, 3026, 3030, 3037, 3041, 3050, 3062, 3093, 3110, 3114, 3116, 3117, 3123, 3128, 3134
Zero-point energy: 546.5 kJ/mol
Entropy at 298.15 K (vibrations below 60 cm^-1 counted as 60): 455.9 J/(mol K)
Rotational constants (GHz): 2.383, 0.714, 0.693